## Computed tautomers (isolated molecules, 298.15 K, ±1.9 to 4 kJ/mol)

| tautomer A | tautomer B | ΔH (A to B) (kJ/mol) | ΔG (A to B) (kJ/mol) | B at equilibrium (%) |
| --- | --- | --- | --- | --- |
| C=C(O)C1CCN(O)CC1 | CC(=O)C1CCN(O)CC1 | -46 | -50 | >99 |
| CC(O)=C1CCN(O)CC1 | CC(=O)C1CCN(O)CC1 | -47 | -47 | >99 |
| C(=C1NC=C(c2ccccc2)N1)c1ccccc1 | c1ccc(Cc2nc(-c3ccccc3)c[nH]2)cc1 | -93 | -92 | >99 |
| c1ccc(Cc2ncc(-c3ccccc3)[nH]2)cc1 | c1ccc(Cc2nc(-c3ccccc3)c[nH]2)cc1 | -4 | -4 | 82 |
| COC(O)=C1CC1B(O)O | COC(=O)C1CC1B(O)O | -170 | -164 | >99 |
| CCc1cccc(C(O)=NC)c1 | CCc1cccc(C(=O)NC)c1 | -57 | -60 | >99 |
| C=C(O)NCOC(O)=CCc1ccccc1 | CC(=O)NCOC(=O)CCc1ccccc1 | -231 | -232 | >99 |
| CC(O)=NCOC(O)=CCc1ccccc1 | CC(=O)NCOC(=O)CCc1ccccc1 | -175 | -175 | >99 |
| C=C(O)NCOC(=O)CCc1ccccc1 | CC(=O)NCOC(=O)CCc1ccccc1 | -114 | -115 | >99 |
| CC(=O)NCOC(O)=CCc1ccccc1 | CC(=O)NCOC(=O)CCc1ccccc1 | -113 | -111 | >99 |
| COC(=O)c1cc(C(=O)O)nnc1C#C[Si](C)(C=CO)CCl | COC(=O)c1cc(C(=O)O)nnc1C#C[Si](C)(CCl)CC=O | -36 | -37 | >99 |